## Isomers of C6H10F2O3, computed (isolated molecules, 298.15 K, machine-learned potential, ±0.5 kcal/mol)

{"isomer": "O=C(O)[C@H](CCCO)C(F)F", "delta_h_relative_to_the_lowest_isomer_listed_kcal_per_mol": 0.0}
{"isomer": "COC(=O)[C@H](CO)CC(F)F", "delta_h_relative_to_the_lowest_isomer_listed_kcal_per_mol": 6.6}
{"isomer": "COC[C@H](CC(F)F)C(=O)O", "delta_h_relative_to_the_lowest_isomer_listed_kcal_per_mol": 7.0}
{"isomer": "O=C(CCCO)OCC(F)F", "delta_h_relative_to_the_lowest_isomer_listed_kcal_per_mol": 7.6}
{"isomer": "COC(C=O)(CC(F)F)OC", "delta_h_relative_to_the_lowest_isomer_listed_kcal_per_mol": 37.1}
{"isomer": "FC(F)COCOC[C@H]1CO1", "delta_h_relative_to_the_lowest_isomer_listed_kcal_per_mol": 60.3}